**Electron affinities of radicals (computed, isolated molecules, 298.15 K, from a machine-learned potential, ±2 kJ/mol)**

radical,anion,electron affinity (kJ/mol)
[C]#Cc1cccnc1C(F)(F)[N+](=O)[O-],[C-]#Cc1cccnc1C(F)(F)[N+](=O)[O-],380
[C]#Cc1cccnc1NO,[C-]#Cc1cccnc1NO,321
C#Cc1cccnc1[N]O,C#Cc1cccnc1[N-]O,196
C#Cc1cccnc1N[O],C#Cc1cccnc1N[O-],142